**Computed enthalpies of isomers of C11H10O3 (gas phase, 298.15 K, from a machine-learned potential, ±0.03 eV)**

isomer                              enthalpy above the lowest of these (eV)
C#CCC(=O)O[C@@H](C=C)c1ccco1        3.756
COC(=O)[C@@H]1C=C1Oc1ccccc1         3.548
CC(=O)OC1=C[C@@H]1Oc1ccccc1         3.458
C#CC[C@@H]1COC(=O)[C@H]1c1ccco1     2.912
O=C(O)CC1=C[C@@H]1Oc1ccccc1         2.869
COc1ccc(C2=C[C@@H]2C(=O)O)cc1       2.788
O=C(O)C1=C[C@@H](Oc2ccccc2)C1       2.050
O=C(O)[C@@H]1C=C(Oc2ccccc2)C1       1.948
O=C(O)[C@H]1C=C[C@@H](c2ccco2)C=C1  1.785
C=C(/C=C/Oc1ccccc1)C(=O)O           1.603
Cc1ccc([C@@H]2CC(=O)OC2=O)cc1       0.004
O=C1C[C@@H](Cc2ccccc2)C(=O)O1       0.000